Bond dissociation enthalpies (computed, isolated molecules, 298.15 K, some bonds left out, ±0.02 eV)

**COCc1cnno1**

| bond | radicals formed | bond dissociation enthalpy (eV) |
| --- | --- | --- |
| C-H | COCc1[c]nno1 + [H] | 5.331 |
| C-H | [CH2]OCc1cnno1 + [H] | 4.218 |
| C-O | [CH3] + [O]Cc1cnno1 | 3.679 |
| C-H | CO[CH]c1cnno1 + [H] | 3.643 |
| C-O | C[O] + [CH2]c1cnno1 | 3.126 |

**COCc1conc1O**

| bond | radicals formed | bond dissociation enthalpy (eV) |
| --- | --- | --- |
| C-H | COCc1[c]onc1O + [H] | 5.122 |
| C-O | COCc1[c]noc1 + [OH] | 5.097 |
| C-C | [CH2]OC + Oc1[c]con1 | 4.698 |
| C-H | [CH2]OCc1conc1O + [H] | 4.201 |
| O-H | COCc1conc1[O] + [H] | 3.984 |
| C-H | CO[CH]c1conc1O + [H] | 3.699 |
| C-O | [CH3] + [O]Cc1conc1O | 3.656 |
| C-O | C[O] + [CH2]c1conc1O | 3.209 |

**COCc1nn[nH]c1N**

| bond | radicals formed | bond dissociation enthalpy (eV) |
| --- | --- | --- |
| C-N | COCc1[c][nH]nn1 + [NH2] | 4.859 |
| C-C | [CH2]OC + Nc1[c]nn[nH]1 | 4.727 |
| C-H | [CH2]OCc1nn[nH]c1N + [H] | 4.191 |
| C-H | CO[CH]c1nn[nH]c1N + [H] | 3.779 |
| N-H | COCC1=C(N)[N]N=N1 + [H] | 3.753 |
| N-H | COCc1nn[nH]c1[NH] + [H] | 3.720 |
| C-O | [CH3] + Nc1[nH]nnc1C[O] | 3.625 |
| C-O | C[O] + [CH2]c1nn[nH]c1N | 3.293 |

**COCc1nn[nH]n1**

| bond | radicals formed | bond dissociation enthalpy (eV) |
| --- | --- | --- |
| N-H | COCC1=N[N]N=N1 + [H] | 4.846 |
| C-C | [CH2]OC + [c]1nn[nH]n1 | 4.716 |
| C-H | [CH2]OCc1nn[nH]n1 + [H] | 4.199 |
| C-H | CO[CH]c1nn[nH]n1 + [H] | 3.767 |
| C-O | [CH3] + [O]Cc1nn[nH]n1 | 3.676 |
| C-O | C[O] + [CH2]c1nn[nH]n1 | 3.242 |